Conformers, computed (gas phase, atoms numbered as in the SMILES, hydrogens last, ±0.4 kJ/mol):

CP(C)/C(CCCl)=N/O:

| conformer | shape | relative energy (kJ/mol) |
| --- | --- | --- |
| 1 | C1-P2-C4-C5 176°; P2-C4-C5-C6 96°; C4-C5-C6-Cl7 -178°; C4-N8-O9-H20 -179° | 0.0 |
| 2 | C1-P2-C4-C5 168°; P2-C4-C5-C6 -111°; C4-C5-C6-Cl7 179°; C4-N8-O9-H20 178° | 0.6 |
| 3 | C1-P2-C4-C5 -73°; P2-C4-C5-C6 126°; C4-C5-C6-Cl7 -63°; C4-N8-O9-H20 -178° | 2.7 |
| 4 | C1-P2-C4-C5 -137°; P2-C4-C5-C6 -105°; C4-C5-C6-Cl7 64°; C4-N8-O9-H20 178° | 8.1 |

CP(C)/C(COC(F)(F)F)=N\O:

| conformer | shape | relative energy (kJ/mol) |
| --- | --- | --- |
| 1 | C1-P2-C4-C5 112°; P2-C4-C5-O6 -76°; C4-C5-O6-C7 176°; C5-O6-C7-F8 60°; C4-N11-O12-H21 -176° | 0.0 |
| 2 | C1-P2-C4-C5 119°; P2-C4-C5-O6 61°; C4-C5-O6-C7 -171°; C5-O6-C7-F8 -58°; C4-N11-O12-H21 -176° | 0.6 |
| 3 | C1-P2-C4-C5 117°; P2-C4-C5-O6 -71°; C4-C5-O6-C7 -73°; C5-O6-C7-F8 -170°; C4-N11-O12-H21 -177° | 1.8 |
| 4 | C1-P2-C4-C5 -23°; P2-C4-C5-O6 -53°; C4-C5-O6-C7 -82°; C5-O6-C7-F8 -176°; C4-N11-O12-H21 175° | 2.8 |